Computed geometry of CC[C@@H]1CCC[C@@H](C(F)(F)F)N1, C8H14F3N (isolated molecules, Å, at the energy minimum):

Rotational constants (GHz): 1.701, 0.552, 0.490

26
CC[C@@H]1CCC[C@@H](C(F)(F)F)N1 C8H14F3N
C -0.843 -2.962 -0.422
C -0.182 -1.811 0.325
C -0.987 -0.507 0.268
C -1.147 0.055 -1.142
C 0.164 0.622 -1.672
C 0.705 1.671 -0.709
C 0.839 1.073 0.685
C 1.301 2.116 1.680
F 0.508 3.184 1.733
F 2.533 2.546 1.377
F 1.359 1.604 2.922
N -0.442 0.550 1.129
H -1.878 -3.089 -0.103
H -0.844 -2.796 -1.498
H -0.319 -3.899 -0.235
H -0.068 -2.082 1.378
H 0.827 -1.655 -0.062
H -1.985 -0.727 0.659
H -1.536 -0.714 -1.809
H -1.888 0.856 -1.102
H 0.900 -0.177 -1.798
H 0.012 1.065 -2.656
H 1.672 2.048 -1.041
H 0.011 2.511 -0.657
H 1.641 0.321 0.676
H -0.353 0.198 2.074